Computed bond dissociation enthalpies (gas phase, 298.15 K, some bonds left out, ±2 kJ/mol)

CC(=O)NCS(=O)(=O)NCOC(C)=O

bond	radicals formed	bond dissociation enthalpy (kJ/mol)
C-C	methyl radical ([CH3]) + CC(=O)OCNS(=O)(=O)CN[C]=O	382.1
C-N	acetyl radical (C[C]=O) + CC(=O)OCNS(=O)(=O)C[NH]	412.0
C-N	CC([NH])=O + [CH2]S(=O)(=O)NCOC(C)=O	418.9
C-S	[CH2]NC(C)=O + CC(=O)OCN[S](=O)=O	297.0
N-S	CC(=O)NC[S](=O)=O + CC(=O)OC[NH]	331.0
C-N	CC(=O)NCS([NH])(=O)=O + [CH2]OC(C)=O	400.1
C-O	[CH2]NS(=O)(=O)CNC(C)=O + CC([O])=O	377.0
C-O	CC(=O)NCS(=O)(=O)NC[O] + acetyl radical (C[C]=O)	427.7
C-C	CC(=O)NCS(=O)(=O)NCO[C]=O + methyl radical ([CH3])	407.1
C-H	[CH2]C(=O)NCS(=O)(=O)NCOC(C)=O + hydrogen atom ([H])	414.5
N-H	CC(=O)[N]CS(=O)(=O)NCOC(C)=O + hydrogen atom ([H])	466.9
C-H	CC(=O)N[CH]S(=O)(=O)NCOC(C)=O + hydrogen atom ([H])	390.4
N-H	CC(=O)NCS(=O)(=O)[N]COC(C)=O + hydrogen atom ([H])	458.4
C-H	CC(=O)NCS(=O)(=O)N[CH]OC(C)=O + hydrogen atom ([H])	414.4
C-H	[CH2]C(=O)OCNS(=O)(=O)CNC(C)=O + hydrogen atom ([H])	415.5

C=CCC(=O)NCC1CC1

bond	radicals formed	bond dissociation enthalpy (kJ/mol)
C-C	vinyl radical ([CH]=C) + [CH2]C(=O)NCC1CC1	404.5
C-C	allyl radical ([CH2]C=C) + O=[C]NCC1CC1	302.9
C-N	C=CC[C]=O + [NH]CC1CC1	403.8
C-N	C=CCC([NH])=O + [CH2]C1CC1	393.8
C-C	[CH2]NC(=O)CC=C + [CH]1CC1	382.8
C-H	[CH]=CCC(=O)NCC1CC1 + hydrogen atom ([H])	464.5
C-H	C=[C]CC(=O)NCC1CC1 + hydrogen atom ([H])	448.2
C-H	C=C[CH]C(=O)NCC1CC1 + hydrogen atom ([H])	349.0
N-H	C=CCC(=O)[N]CC1CC1 + hydrogen atom ([H])	449.5
C-H	C=CCC(=O)N[CH]C1CC1 + hydrogen atom ([H])	381.7
C-H	C=CCC(=O)NC[C]1CC1 + hydrogen atom ([H])	445.9
C-H	C=CCC(=O)NCC1[CH]C1 + hydrogen atom ([H])	455.8

OOCCC1CCC1

bond	radicals formed	bond dissociation enthalpy (kJ/mol)
O-O	hydroxyl radical ([OH]) + [O]CCC1CCC1	183.2
C-O	[O]O + [CH2]CC1CCC1	293.1
C-C	[CH2]COO + [CH]1CCC1	380.1
O-H	[O]OCCC1CCC1 + hydrogen atom ([H])	355.4
C-H	OOC[CH]C1CCC1 + hydrogen atom ([H])	410.7
C-H	OOCC[C]1CCC1 + hydrogen atom ([H])	412.3
C-H	OOCCC1[CH]CC1 + hydrogen atom ([H])	420.7
C-H	OOCCC1C[CH]C1 + hydrogen atom ([H])	417.3